Computed reaction energies (gas phase, 298.15 K, machine-learned potential, ±1 kcal/mol)

reaction	type	heat of reaction (kcal/mol)
CNC(O)ON(C#N)C1OCC(Br)(CCO)CS1 = CNC(O)ON(C#N)C1OCC(=CCO)CS1 + Br (hydrogen bromide)	loss of hydrogen bromide	18.7
CNC(O)ON(C#N)C1OCC(Br)(CCO)CS1 = CNC(=O)ON(C#N)C1OCC(Br)(CCO)CS1 + [H][H] (hydrogen)	loss of hydrogen from the alcohol	-2.1
CNC(O)ON(C#N)C1OCC(Br)(CCO)CS1 + ClCl (chlorine) = CNC(O)ON(C#N)C1OCC(Br)(CC(O)Cl)CS1 + Cl (hydrogen chloride)	chlorination of a saturated carbon	-28.6
CNC(Sc1ccnnn1)c1[nH]c(OC(C)(C)CN)nc1C + ClCl (chlorine) = CNC(Sc1cc(Cl)nnn1)c1[nH]c(OC(C)(C)CN)nc1C + Cl (hydrogen chloride)	chlorination of the aromatic ring	-27.9
CNC(Sc1ccnnn1)c1[nH]c(OC(C)(C)CN)nc1C + ClCl (chlorine) = CNC(Sc1nnncc1Cl)c1[nH]c(OC(C)(C)CN)nc1C + Cl (hydrogen chloride)	chlorination of the aromatic ring	-27.5
CNC(Sc1ccnnn1)c1[nH]c(OC(C)(C)CN)nc1C + OO (hydrogen peroxide) = CNC(c1[nH]c(OC(C)(C)CN)nc1C)S(=O)c1ccnnn1 + O (water)	oxidation of the sulfur atom with hydrogen peroxide	-49.5
CNC(Sc1ccnnn1)c1[nH]c(OC(C)(C)CN)nc1C + O[N+](=O)[O-] (nitric acid) = CNC(Sc1nnncc1[N+](=O)[O-])c1[nH]c(OC(C)(C)CN)nc1C + O (water)	nitration of the aromatic ring with nitric acid	-21.4
CNC1(B(O)O)C(NCc2c[nH]nn2)CC1(OCO)C(C)=O + ClCl (chlorine) = CC(=O)C1(OCO)CC(NCc2c[nH]nn2)C1(NCCl)B(O)O + Cl (hydrogen chloride)	chlorination of a saturated carbon	-30.1
CNC1(B(O)O)C(NCc2c[nH]nn2)CC1(OCO)C(C)=O + C (methane) = CNC1CC(OCO)(C(C)=O)C1(NC)B(O)O + Cc1c[nH]nn1	exchange of groups with methane	9.8
CNC1(B(O)O)C(NCc2c[nH]nn2)CC1(OCO)C(C)=O + [H][H] (hydrogen) = CNC(CNCc1c[nH]nn1)(B(O)O)C(C)(OCO)C(C)=O	opening of the four-membered ring with hydrogen	-23.5
CNC1(B(O)O)C(NCc2c[nH]nn2)CC1(OCO)C(C)=O + C#N (hydrogen cyanide) = CNC1(B(O)O)C(NCc2c[nH]nn2)CC1(OCO)C(C)(O)C#N	addition of hydrogen cyanide to the carbonyl group	-5.4
CNC1(B(O)O)CCC(S(C)(=O)=O)CS1 + OO (hydrogen peroxide) = CNC1(B(O)O)CCC(S(C)(=O)=O)CS1=O + O (water)	oxidation of the sulfur atom with hydrogen peroxide	-46.2
CNC1(B(O)O)CCC(S(C)(=O)=O)CS1 + ClCl (chlorine) = CNC1(B(O)O)SCC(S(C)(=O)=O)CC1Cl + Cl (hydrogen chloride)	chlorination of a saturated carbon	-30.3
CNC1(B(O)O)CCC(S(C)(=O)=O)CS1 + ClCl (chlorine) = CNC1(B(O)O)CCC(S(=O)(=O)CCl)CS1 + Cl (hydrogen chloride)	chlorination of a saturated carbon	-16.9
CNC1(C(=O)OCF)CCCCCO1 + ClCl (chlorine) = CNC1(C(=O)OCF)CCC(Cl)CCO1 + Cl (hydrogen chloride)	chlorination of a saturated carbon	-32.6
CNC1(C(=O)OCF)CCCCCO1 + O (water) = CNC1(C(=O)O)CCCCCO1 + OCF	hydrolysis of the C(=O)-O bond	-2.3
CNC1(C(=O)OCF)CCCCCO1 + ClCl (chlorine) = CNC1(C(=O)OCF)OCCCCC1Cl + Cl (hydrogen chloride)	chlorination of a saturated carbon	-28.3
CNC1(C(=O)OCF)CCCCCO1 + C (methane) = CNC1(C)CCCCCO1 + O=COCF	exchange of groups with methane	4.5
CNC1(C(C)=O)CCCCC1OC(F)(F)F + C (methane) = CC (ethane) + CNC1(C=O)CCCCC1OC(F)(F)F	exchange of groups with methane	10.0
CNC1(C(C)=O)CCCCC1OC(F)(F)F + CN (methylamine) = CN=C(C)C1(NC)CCCCC1OC(F)(F)F + O (water)	imine formation with methylamine	-1.2
CNC1(C(C)=O)CCCCC1OC(F)(F)F + CO (methanol) = CNC1(C(C)(O)OC)CCCCC1OC(F)(F)F	addition of methanol to the carbonyl group	-3.4
CNC1(C(C)=O)CCCCC1OC(F)(F)F + O (water) = CNC1(C(C)(O)O)CCCCC1OC(F)(F)F	hydration of the carbonyl group	-0.6
CNC1(C(CCc2nnco2)C(=O)O)CCCC1B(O)O + ClCl (chlorine) = CNC1(C(CCc2nnco2)C(=O)O)CCC(Cl)C1B(O)O + Cl (hydrogen chloride)	chlorination of a saturated carbon	-31.8
CNC1(C(CCc2nnco2)C(=O)O)CCCC1B(O)O + CN (methylamine) = CNC(=O)C(CCc1nnco1)C1(NC)CCCC1B(O)O + O (water)	condensation of the acid with methylamine	-3.6
CNC1(C(CCc2nnco2)C(=O)O)CCCC1B(O)O + CO (methanol) = CNC1(C(CCc2nnco2)C(=O)OC)CCCC1B(O)O + O (water)	esterification with methanol	0.6
CNC1(C(CCc2nnco2)C(=O)O)CCCC1B(O)O + ClCl (chlorine) = CNC1(C(CCc2nnco2)C(=O)O)C(Cl)CCC1B(O)O + Cl (hydrogen chloride)	chlorination of a saturated carbon	-19.7